Effects of one substituent (calculated, gas phase)

**Length of the C-S bond**

{"substituent": "hydroxy", "molecule": "CC(=O)Nc1cccc(S(=O)(=O)NCO)c1", "length_of_the_c_s_bond_angstrom": 1.759}
{"substituent": "bromo", "molecule": "CC(=O)Nc1cccc(S(=O)(=O)NCBr)c1", "length_of_the_c_s_bond_angstrom": 1.760}
{"substituent": "cyano", "molecule": "CC(=O)Nc1cccc(S(=O)(=O)NCC#N)c1", "length_of_the_c_s_bond_angstrom": 1.761}
{"substituent": "methylthio", "molecule": "CSCNS(=O)(=O)c1cccc(NC(C)=O)c1", "length_of_the_c_s_bond_angstrom": 1.764}
{"substituent": "vinyl", "molecule": "C=CCNS(=O)(=O)c1cccc(NC(C)=O)c1", "length_of_the_c_s_bond_angstrom": 1.766}
{"substituent": "methyl", "molecule": "CCNS(=O)(=O)c1cccc(NC(C)=O)c1", "length_of_the_c_s_bond_angstrom": 1.766}
{"substituent": "isopropyl", "molecule": "CC(=O)Nc1cccc(S(=O)(=O)NCC(C)C)c1", "length_of_the_c_s_bond_angstrom": 1.766}
{"substituent": "cyclopropyl", "molecule": "CC(=O)Nc1cccc(S(=O)(=O)NCC2CC2)c1", "length_of_the_c_s_bond_angstrom": 1.769}

**Length of the C=O bond**

{"substituent": "chloro", "molecule": "O=C(CCl)OCC1CC1", "length_of_the_c_o_bond_angstrom": 1.198}
{"substituent": "ethynyl", "molecule": "C#CCC(=O)OCC1CC1", "length_of_the_c_o_bond_angstrom": 1.200}
{"substituent": "methoxy", "molecule": "COCC(=O)OCC1CC1", "length_of_the_c_o_bond_angstrom": 1.202}
{"substituent": "diazomethyl", "molecule": "[N-]=[N+]=CCC(=O)OCC1CC1", "length_of_the_c_o_bond_angstrom": 1.203}
{"substituent": "cyclopropyl", "molecule": "O=C(CC1CC1)OCC1CC1", "length_of_the_c_o_bond_angstrom": 1.204}
{"substituent": "vinyl", "molecule": "C=CCC(=O)OCC1CC1", "length_of_the_c_o_bond_angstrom": 1.204}
{"substituent": "benzyl", "molecule": "O=C(CCc1ccccc1)OCC1CC1", "length_of_the_c_o_bond_angstrom": 1.207}
{"substituent": "aminomethyl", "molecule": "NCCC(=O)OCC1CC1", "length_of_the_c_o_bond_angstrom": 1.208}

**Length of the S-S bond**

{"substituent": "2-thienyl", "molecule": "O=CCSSCc1cccs1", "length_of_the_s_s_bond_angstrom": 2.029}
{"substituent": "methyl", "molecule": "CCSSCC=O", "length_of_the_s_s_bond_angstrom": 2.029}
{"substituent": "H", "molecule": "CSSCC=O", "length_of_the_s_s_bond_angstrom": 2.030}
{"substituent": "vinyl", "molecule": "C=CCSSCC=O", "length_of_the_s_s_bond_angstrom": 2.031}
{"substituent": "benzyl", "molecule": "O=CCSSCCc1ccccc1", "length_of_the_s_s_bond_angstrom": 2.031}
{"substituent": "4-pyridyl", "molecule": "O=CCSSCc1ccncc1", "length_of_the_s_s_bond_angstrom": 2.031}
{"substituent": "fluoromethyl", "molecule": "O=CCSSCCF", "length_of_the_s_s_bond_angstrom": 2.034}
{"substituent": "trifluoromethoxy", "molecule": "O=CCSSCOC(F)(F)F", "length_of_the_s_s_bond_angstrom": 2.035}